Computed positions (Å), relaxed positions (Å), forces (eV/Å, ±0.009) and work on the way back, half of force times distance (eV), distorted molecules. Atoms in the order of the SMILES, hydrogens last

C[Si](C)(C)/C(=C\OC(F)(F)F)C1CC1

{"atoms": ["C", "Si", "C", "C", "C", "C", "O", "C", "F", "F", "F", "C", "C", "C", "H", "H", "H", "H", "H", "H", "H", "H", "H", "H", "H", "H", "H", "H", "H"],
 "positions": [[0.1, -1.48, -1.99], [-0.1, -1.39, 0.02], [1.22, -2.39, 0.67], [-1.6, -2.15, 0.69], [-0.03, 0.57, 0.34], [1.03, 1.23, 0.08], [2.24, 0.68, -0.58], [3.08, 1.6, -0.82], [2.49, 2.46, -1.67], [3.99, 0.94, -1.4], [3.54, 2.13, 0.24], [-1.33, 1.02, 0.86], [-1.67, 2.56, 0.88], [-2.52, 1.35, 0.25], [0.96, -1.15, -2.22], [0.01, -2.69, -2.25], [-0.77, -1.09, -2.3], [1.27, -2.21, 1.86], [2.23, -1.82, 0.4], [1.38, -3.23, 0.6], [-1.81, -1.94, 1.69], [-1.66, -3.22, 0.22], [-2.58, -1.73, 0.15], [1.04, 2.37, 0.3], [-1.51, 0.69, 1.97], [-0.97, 3.01, 0.2], [-2.03, 3.09, 1.66], [-3.47, 1.26, 0.55], [-2.35, 1.42, -0.94]],
 "relaxed_positions": [[0.02, -1.59, -1.89], [-0.08, -1.38, -0.04], [1.34, -2.23, 0.8], [-1.69, -2.09, 0.58], [-0.08, 0.46, 0.38], [0.96, 1.24, 0.11], [2.09, 0.7, -0.51], [3.08, 1.57, -0.8], [2.67, 2.54, -1.62], [4.05, 0.9, -1.38], [3.56, 2.17, 0.29], [-1.28, 1.07, 1.02], [-1.66, 2.51, 0.81], [-2.48, 1.41, 0.18], [0.95, -1.16, -2.28], [0.0, -2.65, -2.16], [-0.81, -1.1, -2.39], [1.28, -2.12, 1.89], [2.3, -1.82, 0.48], [1.34, -3.3, 0.58], [-1.79, -1.98, 1.66], [-1.74, -3.16, 0.35], [-2.55, -1.61, 0.11], [1.03, 2.3, 0.33], [-1.52, 0.67, 2.0], [-1.05, 3.11, 0.16], [-2.09, 3.04, 1.65], [-3.46, 1.21, 0.58], [-2.38, 1.29, -0.89]],
 "forces": [[-5.03, -7.66, 5.0], [0.53, 1.33, -3.26], [1.95, 16.22, 5.06], [-3.82, -0.65, -4.13], [-2.64, -5.35, -0.11], [3.15, 4.07, -0.84], [-7.1, -2.62, 3.61], [-1.28, 0.13, -1.81], [1.08, 1.39, 0.07], [4.31, -0.51, -2.61], [1.16, 2.6, 2.01], [2.47, 0.86, 7.19], [1.07, -3.84, -3.86], [1.64, 3.61, -6.86], [6.18, 2.85, -2.22], [0.42, 3.07, 0.63], [-2.39, 1.82, -1.85], [-0.35, -0.29, -2.2], [-1.86, -1.16, 0.25], [2.1, -14.84, -1.98], [0.0, -0.64, 1.56], [0.4, 1.54, 1.77], [2.0, -0.39, 0.95], [0.54, -2.09, -0.65], [0.56, -0.09, -1.93], [-0.52, 0.65, -0.16], [-0.94, 1.14, 2.55], [-2.64, -0.89, 1.19], [-0.98, -0.26, 2.66]],
 "work": [[0.87], [0.11], [1.74], [0.38], [0.36], [-0.1], [0.63], [-0.02], [0.15], [0.11], [0.11], [0.66], [0.24], [0.38], [0.02], [0.09], [0.12], [-0.05], [-0.06], [0.5], [-0.01], [0.15], [-0.01], [0.06], [-0.03], [0.06], [-0.01], [0.03], [0.1]]}

Sum of the work: 6.58 eV. Energy above the relaxed shape: 6.47 eV

CS[C@H]1CC[C@@H](C2CC2)C1=O

{"atoms": ["C", "S", "C", "C", "C", "C", "C", "C", "C", "C", "O", "H", "H", "H", "H", "H", "H", "H", "H", "H", "H", "H", "H", "H", "H"],
 "positions": [[1.56, 1.94, -2.51], [1.04, 0.23, -2.42], [-0.59, 0.36, -1.8], [-1.32, -1.09, -1.71], [-0.69, -1.62, -0.36], [-0.51, -0.38, 0.67], [0.46, -0.24, 1.63], [0.4, 0.38, 2.73], [0.17, -1.09, 2.92], [-0.54, 0.8, -0.39], [-0.52, 1.91, 0.05], [2.58, 2.07, -2.63], [0.94, 2.49, -3.03], [1.43, 2.46, -1.35], [-1.11, 0.94, -2.48], [-1.06, -1.76, -2.62], [-2.39, -0.87, -1.64], [0.37, -2.05, -0.55], [-1.17, -2.47, 0.12], [-1.63, -0.33, 1.08], [1.55, -0.53, 1.13], [1.37, 0.79, 3.27], [-0.41, 0.88, 2.86], [-0.75, -1.44, 3.08], [0.94, -1.75, 3.43]],
 "relaxed_positions": [[1.57, 1.96, -2.36], [1.09, 0.23, -2.35], [-0.63, 0.38, -1.77], [-1.23, -1.02, -1.68], [-0.67, -1.58, -0.37], [-0.62, -0.39, 0.59], [0.47, -0.43, 1.62], [0.34, 0.37, 2.87], [0.21, -1.13, 2.93], [-0.55, 0.83, -0.33], [-0.45, 1.98, 0.04], [2.62, 1.99, -2.66], [0.98, 2.52, -3.08], [1.46, 2.4, -1.37], [-1.16, 1.08, -2.41], [-1.01, -1.63, -2.55], [-2.32, -0.92, -1.61], [0.35, -1.96, -0.53], [-1.26, -2.41, 0.02], [-1.58, -0.29, 1.1], [1.47, -0.53, 1.2], [1.23, 0.81, 3.28], [-0.55, 0.96, 2.99], [-0.77, -1.54, 3.08], [1.01, -1.69, 3.37]],
 "forces": [[-0.37, -0.66, 7.16], [1.96, -0.9, -0.54], [-1.45, -2.35, -0.01], [2.07, 0.4, 0.2], [2.63, -0.42, 0.53], [-7.22, -0.37, -6.2], [7.06, -9.04, -7.55], [5.32, 3.8, 10.51], [4.55, -0.16, 0.09], [0.07, -0.88, 2.31], [0.06, 1.78, -0.36], [2.08, -0.16, -0.99], [-2.47, 2.5, -3.06], [0.22, -1.53, -2.87], [-1.11, 1.4, -0.62], [-0.55, 1.19, 1.65], [0.39, -0.34, -0.02], [-1.46, 0.85, -0.1], [-0.6, 0.11, -0.08], [2.18, 0.29, -0.3], [-2.56, 0.87, 1.3], [-2.31, -0.61, -1.38], [-4.5, 3.66, 1.31], [-3.3, -0.78, 0.15], [-0.7, 1.33, -1.13]],
 "work": [[0.53], [0.03], [0.01], [0.11], [0.02], [0.65], [0.93], [0.56], [0.09], [0.06], [0.07], [0.06], [0.06], [0.08], [0.1], [0.12], [0.02], [0.05], [0.03], [0.06], [0.15], [0.15], [0.55], [0.07], [0.05]]}

Sum of the work: 4.60 eV. Energy above the relaxed shape: 4.52 eV

C=C[C@H](S/C=C/C(F)F)C(=C)C

{"atoms": ["C", "C", "C", "S", "C", "C", "C", "F", "F", "C", "C", "C", "H", "H", "H", "H", "H", "H", "H", "H", "H", "H", "H", "H"],
 "positions": [[-0.33, -2.26, 2.91], [-0.9, -1.46, 2.05], [-0.01, -0.88, 0.94], [-0.35, 1.0, 1.08], [0.61, 1.58, -0.21], [0.93, 2.91, -0.3], [1.66, 3.43, -1.46], [2.79, 4.01, -1.06], [0.95, 4.27, -2.19], [-0.5, -1.27, -0.49], [0.43, -1.78, -1.31], [-1.91, -1.27, -0.89], [0.78, -2.49, 2.97], [-0.89, -2.68, 3.68], [-1.92, -1.34, 2.05], [0.94, -1.02, 0.98], [0.9, 0.94, -0.9], [0.65, 3.61, 0.41], [1.94, 2.58, -2.16], [0.15, -2.09, -2.31], [1.47, -1.73, -1.04], [-2.54, -2.09, -0.22], [-2.35, -0.25, -0.57], [-2.15, -1.48, -1.82]],
 "relaxed_positions": [[-0.3, -2.26, 2.94], [-0.87, -1.51, 2.01], [-0.1, -0.85, 0.9], [-0.38, 0.96, 1.12], [0.57, 1.59, -0.2], [0.91, 2.88, -0.31], [1.67, 3.35, -1.5], [2.82, 3.98, -1.11], [0.95, 4.28, -2.19], [-0.52, -1.31, -0.47], [0.41, -1.74, -1.33], [-1.98, -1.27, -0.82], [0.77, -2.43, 2.95], [-0.89, -2.72, 3.73], [-1.94, -1.34, 2.02], [0.96, -1.04, 1.05], [0.84, 0.88, -0.97], [0.66, 3.62, 0.43], [1.93, 2.55, -2.19], [0.14, -2.08, -2.32], [1.45, -1.78, -1.06], [-2.54, -1.98, -0.22], [-2.39, -0.28, -0.62], [-2.13, -1.5, -1.87]],
 "forces": [[2.59, -0.89, 1.12], [3.52, 0.16, -2.09], [-9.19, 2.36, -1.74], [0.08, -1.12, 0.57], [-0.82, 4.95, 3.04], [-0.27, -2.27, -0.68], [0.77, -3.12, -1.18], [0.69, 0.92, 0.16], [-0.65, 1.39, -0.44], [1.5, -1.12, 0.82], [-0.26, 0.6, -0.45], [-2.28, 0.97, 7.56], [-1.55, 0.54, -0.42], [-0.85, -0.74, 1.06], [-2.1, 0.66, -0.18], [6.19, -1.18, 0.91], [1.37, -3.08, -3.39], [-0.53, 0.93, 1.23], [-0.18, 0.75, 0.74], [0.24, -0.03, 0.24], [0.38, -0.31, -0.02], [1.56, 1.99, -1.53], [0.39, -1.49, -0.65], [-0.59, -0.89, -4.67]],
 "work": [[0.06], [0.09], [0.48], [0.03], [0.06], [0.04], [0.15], [-0.01], [0.01], [0.02], [0.02], [0.34], [0.03], [0.04], [0.02], [0.11], [0.17], [0.01], [-0.02], [0.0], [0.0], [0.11], [0.03], [0.12]]}

Sum of the work: 1.91 eV. Energy above the relaxed shape: 1.91 eV

O=C(/C=C/[C@H](O)[C@H]1CO1)CO

{"atoms": ["O", "C", "C", "C", "C", "O", "C", "C", "O", "C", "O", "H", "H", "H", "H", "H", "H", "H", "H", "H", "H"],
 "positions": [[-1.41, -0.2, 2.5], [-0.48, -0.82, 2.02], [-0.09, -0.76, 0.6], [-0.8, -0.03, -0.27], [-0.6, 0.04, -1.79], [0.65, -0.67, -2.03], [-0.3, 1.54, -2.09], [1.01, 2.17, -2.03], [0.45, 1.74, -3.29], [0.35, -1.71, 2.92], [-0.12, -1.69, 4.23], [0.77, -1.32, 0.27], [-1.67, 0.51, 0.1], [-1.36, -0.29, -2.29], [0.93, -0.38, -2.91], [-1.19, 2.16, -2.02], [1.07, 3.25, -1.92], [1.85, 1.59, -1.68], [1.39, -1.37, 2.87], [0.32, -2.72, 2.51], [-0.87, -1.08, 4.23]],
 "relaxed_positions": [[-1.41, -0.2, 2.5], [-0.48, -0.82, 2.02], [-0.09, -0.76, 0.6], [-0.8, -0.03, -0.27], [-0.49, 0.09, -1.72], [0.65, -0.67, -2.03], [-0.3, 1.54, -2.09], [1.01, 2.17, -2.03], [0.45, 1.74, -3.29], [0.35, -1.71, 2.92], [-0.12, -1.69, 4.23], [0.77, -1.32, 0.27], [-1.67, 0.51, 0.1], [-1.36, -0.29, -2.29], [0.93, -0.38, -2.91], [-1.19, 2.16, -2.02], [1.07, 3.25, -1.92], [1.85, 1.59, -1.68], [1.39, -1.37, 2.87], [0.32, -2.72, 2.51], [-0.87, -1.08, 4.23]],
 "forces": [[0.03, -0.04, -0.01], [0.0, 0.17, 0.06], [0.14, 0.06, -0.21], [-0.81, -0.22, -1.1], [7.39, 2.98, 4.93], [-1.35, 0.1, -0.38], [-1.02, -0.85, -0.37], [0.03, -0.4, 0.1], [0.04, 0.17, -0.02], [0.02, -0.02, -0.04], [-0.02, 0.02, 0.02], [-0.03, -0.06, -0.01], [0.01, 0.02, 0.15], [-4.42, -2.06, -3.1], [0.03, -0.04, 0.0], [0.03, 0.18, -0.04], [-0.05, 0.02, 0.03], [0.0, 0.0, -0.01], [-0.01, 0.0, -0.01], [0.0, -0.01, 0.0], [0.01, -0.01, 0.0]],
 "work": [[0.0], [0.0], [0.0], [0.0], [0.65], [0.0], [0.0], [0.0], [0.0], [0.0], [0.0], [0.0], [0.0], [0.0], [0.0], [0.0], [0.0], [0.0], [0.0], [0.0], [0.0]]}

Sum of the work: 0.65 eV. Energy above the relaxed shape: 0.56 eV